## Vibrations (computed, isolated molecules, harmonic)

### C#CC/C=C(/B(O)O)C1CC1, C8H11BO2

Harmonic vibrations (cm^-1): 38, 58, 79, 98, 155, 194, 198, 273, 318, 343, 344, 405, 455, 534, 550, 595, 612, 644, 649, 666, 718, 811, 826, 885, 886, 922, 965, 972, 1003, 1039, 1057, 1060, 1090, 1103, 1138, 1150, 1211, 1225, 1243, 1317, 1345, 1381, 1409, 1446, 1472, 1481, 1513, 1680, 2174, 3050, 3110, 3131, 3135, 3146, 3164, 3224, 3240, 3464, 3850, 3863
Zero-point energy: 467 kJ/mol
Entropy at 298.15 K (vibrations below 60 cm^-1 counted as 60): 448.2 J/(mol K)
Rotational constants (GHz): 1.495, 0.744, 0.555

### C#CC/C=C(\B(O)O)C1CC1, C8H11BO2

Harmonic vibrations (cm^-1): 30, 51, 74, 89, 160, 190, 212, 289, 314, 330, 352, 394, 459, 520, 553, 577, 625, 639, 649, 694, 714, 805, 829, 861, 882, 941, 956, 970, 1022, 1044, 1049, 1056, 1087, 1125, 1144, 1152, 1208, 1230, 1245, 1302, 1342, 1392, 1406, 1448, 1470, 1480, 1512, 1686, 2174, 3038, 3131, 3133, 3136, 3147, 3154, 3226, 3245, 3465, 3843, 3847
Zero-point energy: 467 kJ/mol
Entropy at 298.15 K (vibrations below 60 cm^-1 counted as 60): 449.5 J/(mol K)
Rotational constants (GHz): 1.306, 0.770, 0.538

### C#CC/C=C(/C(=O)OC)C1CC1, C10H12O2

Harmonic vibrations (cm^-1): 36, 46, 76, 84, 126, 155, 167, 203, 225, 277, 312, 329, 355, 370, 481, 501, 587, 648, 654, 675, 768, 783, 816, 833, 900, 910, 937, 969, 974, 995, 1061, 1086, 1094, 1107, 1130, 1157, 1186, 1207, 1220, 1228, 1247, 1300, 1321, 1350, 1437, 1474, 1477, 1482, 1496, 1508, 1517, 1702, 1775, 2176, 3050, 3065, 3116, 3143, 3146, 3148, 3157, 3178, 3178, 3231, 3244, 3463
Zero-point energy: 515 kJ/mol
Entropy at 298.15 K (vibrations below 60 cm^-1 counted as 60): 471.4 J/(mol K)
Rotational constants (GHz): 1.546, 0.570, 0.459

### C#CC/C=C(\C(N)=O)C1CC1, C9H11NO

Harmonic vibrations (cm^-1): 20, 68, 87, 104, 162, 196, 220, 293, 308, 324, 356, 384, 430, 464, 564, 589, 623, 639, 654, 766, 777, 808, 832, 852, 896, 941, 964, 969, 1045, 1053, 1090, 1103, 1129, 1143, 1167, 1208, 1228, 1237, 1299, 1340, 1392, 1426, 1448, 1472, 1514, 1615, 1690, 1749, 2176, 3052, 3115, 3138, 3147, 3157, 3171, 3229, 3248, 3465, 3602, 3742
Zero-point energy: 472 kJ/mol
Entropy at 298.15 K (vibrations below 60 cm^-1 counted as 60): 444.7 J/(mol K)
Rotational constants (GHz): 1.466, 0.750, 0.524

### C#CC/C=C(\C1CC1)[N+](=O)[O-], C8H9NO2

Harmonic vibrations (cm^-1): 39, 56, 81, 94, 173, 206, 233, 276, 326, 351, 395, 489, 517, 588, 656, 661, 686, 748, 789, 824, 840, 903, 918, 936, 966, 974, 1040, 1067, 1098, 1107, 1129, 1150, 1207, 1227, 1249, 1317, 1352, 1377, 1434, 1476, 1483, 1517, 1589, 1732, 2179, 3056, 3118, 3148, 3154, 3176, 3202, 3237, 3251, 3463
Zero-point energy: 408 kJ/mol
Entropy at 298.15 K (vibrations below 60 cm^-1 counted as 60): 434.9 J/(mol K)
Rotational constants (GHz): 1.609, 0.794, 0.602